# Vibrations, calculated (gas phase, harmonic)

## CN(C)[C@@H]1C=C[C@@H](CO)C=C1, C9H15NO

Frequencies (harmonic, cm-1): 30, 82, 115, 122, 188, 245, 254, 272, 301, 331, 367, 376, 415, 473, 504, 540, 577, 692, 743, 754, 864, 888, 917, 932, 947, 997, 1004, 1016, 1051, 1068, 1075, 1116, 1121, 1125, 1180, 1190, 1207, 1210, 1221, 1274, 1304, 1348, 1363, 1372, 1391, 1417, 1427, 1442, 1450, 1469, 1489, 1502, 1510, 1517, 1524, 1684, 1728, 2955, 2965, 2993, 3002, 3006, 3071, 3079, 3094, 3118, 3127, 3143, 3147, 3172, 3175, 3801
Zero-point energy: 602 kJ/mol
Entropy at 298.15 K (vibrations below 60 cm^-1 counted as 60): 434.4 J/(mol K)
Rotational constants (GHz): 2.498, 0.641, 0.622

## C#CC/C=C\Cc1ccc(N)cc1, C12H13N

Frequencies (harmonic, cm-1): 22, 27, 34, 87, 151, 189, 221, 264, 317, 328, 340, 389, 410, 416, 474, 514, 547, 589, 642, 644, 647, 652, 715, 730, 798, 830, 846, 858, 910, 935, 950, 966, 975, 990, 1001, 1034, 1087, 1101, 1144, 1199, 1203, 1228, 1241, 1287, 1301, 1308, 1323, 1347, 1362, 1434, 1470, 1473, 1496, 1559, 1634, 1657, 1675, 1712, 2174, 3044, 3048, 3086, 3105, 3147, 3164, 3164, 3170, 3179, 3182, 3465, 3564, 3665
Zero-point energy: 567 kJ/mol
Entropy at 298.15 K (vibrations below 60 cm^-1 counted as 60): 468.2 J/(mol K)
Rotational constants (GHz): 1.467, 0.414, 0.336

## CO[C@H]1C[C@H]1N, C4H9NO

Frequencies (harmonic, cm-1): 112, 164, 184, 207, 304, 384, 484, 608, 764, 808, 875, 947, 978, 1023, 1061, 1078, 1120, 1159, 1177, 1188, 1227, 1265, 1296, 1382, 1434, 1478, 1500, 1504, 1517, 1670, 3006, 3067, 3116, 3137, 3140, 3177, 3233, 3494, 3575
Zero-point energy: 346 kJ/mol
Entropy at 298.15 K (vibrations below 60 cm^-1 counted as 60): 338.6 J/(mol K)
Rotational constants (GHz): 6.948, 2.569, 2.188

## CO[C@H]1C[C@@H]1N, C4H9NO

Frequencies (harmonic, cm-1): 108, 189, 198, 257, 324, 412, 426, 503, 794, 845, 868, 925, 988, 1029, 1055, 1100, 1134, 1162, 1188, 1193, 1243, 1255, 1279, 1344, 1427, 1475, 1500, 1512, 1517, 1662, 3004, 3064, 3123, 3134, 3142, 3149, 3248, 3509, 3595
Zero-point energy: 346 kJ/mol
Entropy at 298.15 K (vibrations below 60 cm^-1 counted as 60): 336.0 J/(mol K)
Rotational constants (GHz): 10.220, 2.047, 1.883

## O=[N+]([O-])c1ccc(C2=CCCS2(=O)=O)cc1, C10H9NO4S

Frequencies (harmonic, cm-1): 28, 50, 56, 75, 98, 147, 208, 234, 242, 286, 324, 328, 410, 414, 460, 496, 514, 539, 602, 609, 634, 663, 699, 717, 748, 767, 828, 849, 862, 870, 888, 936, 976, 987, 1000, 1004, 1035, 1057, 1126, 1134, 1148, 1171, 1207, 1215, 1275, 1280, 1304, 1331, 1344, 1347, 1372, 1385, 1440, 1463, 1491, 1535, 1584, 1647, 1650, 1686, 3056, 3094, 3103, 3167, 3188, 3197, 3203, 3236, 3238
Zero-point energy: 480 kJ/mol
Entropy at 298.15 K (vibrations below 60 cm^-1 counted as 60): 492.6 J/(mol K)
Rotational constants (GHz): 1.384, 0.233, 0.211